# Computed deprotonation enthalpies (isolated molecules, 298.15 K, from a machine-learned potential, ±2 kJ/mol)

## CS(=O)(=O)c1csc(C#N)n1

ion formed: atom | deprotonation enthalpy (kJ/mol)
[CH2-]S(=O)(=O)c1csc(C#N)n1: C | 1465.7

## CCc1nccc(C(N)=O)n1

CCc1nccc(C([NH-])=O)n1: N | 1490.7

## COC(=O)C1CCC(=O)C(N(C)C)C1

COC(=O)C1CCC(=O)[C-](N(C)C)C1: C | 1505.5
COC(=O)[C-]1CCC(=O)C(N(C)C)C1: C | 1513.0
COC(=O)C1C[CH-]C(=O)C(N(C)C)C1: C | 1514.7